Computed conformers (gas phase, atoms numbered as in the SMILES, hydrogens last, from a machine-learned potential, ±0.1 kcal/mol)

CC(C)(C)CNC(=O)NCC1CC1:

| conformer | shape | ΔE (kcal/mol) |
| --- | --- | --- |
| 1 | C1-C2-C5-N6 180°; C2-C5-N6-C7 -95°; C5-N6-C7-O8 -8°; N6-C7-N9-C10 167°; C7-N9-C10-C11 -75° | 0.00 |
| 2 | C1-C2-C5-N6 61°; C2-C5-N6-C7 -106°; C5-N6-C7-O8 6°; N6-C7-N9-C10 -167°; C7-N9-C10-C11 74° | 0.04 |
| 3 | C1-C2-C5-N6 61°; C2-C5-N6-C7 105°; C5-N6-C7-O8 -6°; N6-C7-N9-C10 165°; C7-N9-C10-C11 -86° | 0.06 |
| 4 | C1-C2-C5-N6 -61°; C2-C5-N6-C7 -108°; C5-N6-C7-O8 7°; N6-C7-N9-C10 -176°; C7-N9-C10-C11 -96° | 0.82 |

O=C(O)CF:

| conformer | shape | ΔE (kcal/mol) |
| --- | --- | --- |
| 1 | O1-C2-O3-H6 0°; O1-C2-C4-F5 1° | 0.00 |
| 2 | O1-C2-O3-H6 0°; O1-C2-C4-F5 -180° | 0.22 |
| 3 | O1-C2-O3-H6 180°; O1-C2-C4-F5 -180° | 0.43 |
| 4 | O1-C2-O3-H6 -180°; O1-C2-C4-F5 1° | 6.01 |

CCc1cnccc1CCc1cccc(F)c1:

| conformer | shape | ΔE (kcal/mol) |
| --- | --- | --- |
| 1 | C1-C2-C3-C4 -96°; C7-C8-C9-C10 -79°; C8-C9-C10-C11 -67°; C9-C10-C11-C12 -89° | 0.00 |
| 2 | C1-C2-C3-C4 92°; C7-C8-C9-C10 93°; C8-C9-C10-C11 -62°; C9-C10-C11-C12 97° | 0.50 |
| 3 | C1-C2-C3-C4 -91°; C7-C8-C9-C10 -89°; C8-C9-C10-C11 -180°; C9-C10-C11-C12 -90° | 1.02 |

Cc1ccc(N([SiH3])C(=O)O)cc1:

| conformer | shape | ΔE (kcal/mol) |
| --- | --- | --- |
| 1 | C4-C5-N6-Si7 -116°; C5-N6-C8-O9 -179°; N6-C8-O10-H21 179° | 0.00 |
| 2 | C4-C5-N6-Si7 121°; C5-N6-C8-O9 0°; N6-C8-O10-H21 -180° | 0.62 |
| 3 | C4-C5-N6-Si7 -112°; C5-N6-C8-O9 -178°; N6-C8-O10-H21 0° | 2.66 |
| 4 | C4-C5-N6-Si7 -67°; C5-N6-C8-O9 178°; N6-C8-O10-H21 0° | 2.67 |

C=C/C=C(/C)CC:

| conformer | shape | ΔE (kcal/mol) |
| --- | --- | --- |
| 1 | C1-C2-C3-C4 -179°; C3-C4-C6-C7 96° | 0.00 |
| 2 | C1-C2-C3-C4 40°; C3-C4-C6-C7 -105° | 2.95 |
| 3 | C1-C2-C3-C4 180°; C3-C4-C6-C7 0° | 3.57 |
| 4 | C1-C2-C3-C4 -45°; C3-C4-C6-C7 -131° | 3.76 |

N[C@H]1C[C@H]1/C=C/C=O:

| conformer | shape | ΔE (kcal/mol) |
| --- | --- | --- |
| 1 | H9-N1-C2-C3 82°; C3-C4-C5-C6 -142°; C5-C6-C7-O8 -180° | 0.00 |
| 2 | H9-N1-C2-C3 -140°; C3-C4-C5-C6 -148°; C5-C6-C7-O8 180° | 2.34 |
| 3 | H9-N1-C2-C3 83°; C3-C4-C5-C6 -142°; C5-C6-C7-O8 0° | 2.48 |
| 4 | H9-N1-C2-C3 -48°; C3-C4-C5-C6 0°; C5-C6-C7-O8 -180° | 3.52 |
| 5 | H9-N1-C2-C3 86°; C3-C4-C5-C6 22°; C5-C6-C7-O8 -3° | 4.37 |